**Geometry, calculated (gas phase, Å, at the energy minimum)**

O=Cc1cccc(CNc2cnccn2)c1, C12H11N3O:

27
O=Cc1cccc(CNc2cnccn2)c1 C12H11N3O
C -1.1823 1.4926 2.6284
H -0.3260 -1.3850 -0.5342
H 1.1868 1.5859 1.7155
C 2.3040 0.6169 -1.2398
C 1.0060 0.2106 -3.2260
C -1.0254 -1.2358 -3.1123
H 2.7761 1.4175 -3.1763
O -1.2974 -1.1475 -4.2876
H 2.7184 -0.1912 1.2359
H 1.3717 -1.3252 1.3275
H -2.6735 -1.8877 2.1191
H 0.8161 0.3370 -4.2823
C 0.1368 -0.5814 -2.4734
H -0.7342 2.4697 2.7705
C 1.4410 -0.1676 -0.4784
N -0.9517 -0.7706 1.9038
C -0.4165 0.4297 2.0952
H 3.1606 1.0789 -0.7641
C -2.2358 -0.9095 2.2672
N 0.9124 0.6230 1.8113
H -4.0134 -0.0083 3.0756
H -1.6562 -1.8321 -2.4291
C 2.0905 0.8077 -2.6053
N -2.4445 1.3467 2.9718
C 0.3532 -0.7701 -1.1122
C 1.6628 -0.3290 1.0053
C -2.9795 0.1249 2.7938

Rotational constants (GHz): 0.875, 0.321, 0.260

CC(=O)N[C@@H]1CSc2ncncc21, C8H9N3OS:

22
CC(=O)N[C@@H]1CSc2ncncc21 C8H9N3OS
H -2.3886 -0.1157 0.9074
H -2.3251 1.5798 0.3897
C 1.4531 1.5268 -1.1456
C -1.9025 0.5881 0.2389
H -0.1556 1.3226 1.2660
C 0.4740 -2.5364 2.3876
O -0.6366 -0.4922 2.9590
C -0.0567 -1.1526 2.1150
H 1.0429 -2.5109 3.3131
H 2.1585 1.7772 -0.3625
C -0.6186 0.7315 -1.9486
H 0.5371 -1.2729 0.1497
C -0.3822 0.6193 0.4662
H 1.1008 -2.9170 1.5846
N -0.2480 0.9075 -3.2091
C 0.9848 1.4076 -3.3602
C 0.2071 1.0125 -0.8552
H 1.3088 1.5619 -4.3804
S -2.1865 0.1038 -1.4959
N 0.1506 -0.6732 0.8566
H -0.3695 -3.2085 2.5319
N 1.8520 1.7407 -2.4083

Rotational constants (GHz): 1.299, 0.483, 0.400

C=CO[C@@H](/C=C/P(C)C)c1ccncc1, C12H16NOP:

31
C=CO[C@@H](/C=C/P(C)C)c1ccncc1 C12H16NOP
H 4.4926 0.5390 0.3529
C 0.6528 0.9657 -0.7198
H 2.8751 0.9483 -2.2501
H 4.6429 1.3669 -1.9056
C -2.2829 -1.5541 2.8579
H 1.1930 -2.2179 0.5748
C -2.9729 -2.7705 0.4485
H -2.9838 -2.1699 3.4212
H -1.5154 -1.1989 3.5435
C -0.8527 2.2706 -2.0489
C 3.6458 0.4921 -0.3164
C -0.1068 3.1421 -0.0860
C 1.4172 -0.3066 -0.4607
C 0.6241 -1.3361 0.2988
H 1.7182 -0.7412 -1.4219
H -3.6943 -3.4269 0.9344
H -0.1534 0.3188 -2.6111
C 0.6555 2.0140 0.1916
H -1.4619 2.3983 -2.9343
C -0.6647 -1.2445 0.6329
N -0.8583 3.2853 -1.1814
C -0.1190 1.1045 -1.8671
H 1.2463 1.9555 1.0944
H -3.4528 -1.8137 0.2361
P -1.5053 -2.5746 1.5403
H -0.1163 3.9744 0.6058
C 3.7081 0.9513 -1.5658
H -1.2330 -0.3560 0.3638
H -2.6704 -3.2341 -0.4892
O 2.5902 -0.0846 0.3162
H -2.8176 -0.6972 2.4452

Rotational constants (GHz): 0.706, 0.328, 0.262

O=C(/C=C\[C@@H](O)S)OC(F)(F)F, C5H5F3O3S:

17
O=C(/C=C\[C@@H](O)S)OC(F)(F)F C5H5F3O3S
H 1.6248 1.0019 0.1205
C -0.6050 -3.3033 -0.0187
C -0.3620 1.4585 -0.5461
C -0.8987 0.2367 -0.6426
O -1.0229 -2.0721 -0.4466
H -0.8948 2.2967 -0.9797
O 0.7249 -1.0410 0.5786
C 0.9271 1.8363 0.1031
H 2.1977 3.2660 -0.1598
H -1.8437 0.0939 -1.1430
F 0.5957 -3.6092 -0.4808
H -0.1996 3.2170 1.6408
C -0.2667 -0.9647 -0.0844
F -1.4730 -4.1804 -0.4904
S 0.6647 2.2196 1.8697
O 1.4220 2.9362 -0.6207
F -0.5902 -3.3922 1.3002

Rotational constants (GHz): 2.001, 0.339, 0.324